**Bond lengths and angles, computed (isolated molecules, atoms numbered as in the SMILES, hydrogens last)**

**Fc1ccc2c(C3CC3)c[nH]c2c1**

bond,length (Å)
F1-C2,1.347
C2:C3,1.398
C3:C4,1.383
C4:C5,1.400
C5:C6,1.439
C6-C7,1.476
C7-C8,1.508
C8-C9,1.503
C6:C10,1.366
C10:N11,1.382
N11:C12,1.370
C12:C13,1.396
C13:C2,1.376
C12:C5,1.411
C9-C7,1.502

angle,value (degrees)
F1-C2-C3,117.8
F1-C2-C13,118.3
C3-C2-C13,123.9
C2-C3-C4,119.4
C3-C4-C5,119.2
C4-C5-C6,133.4
C4-C5-C12,119.2
C6-C5-C12,107.3
C5-C6-C7,126.1
C5-C6-C10,106.2
C7-C6-C10,127.7
C6-C7-C8,119.4
C6-C7-C9,120.1
C8-C7-C9,59.9

**N#Cc1c[nH]c2cc(C(F)(F)F)ccc12**

bond,length (Å)
N1#C2,1.159
C2-C3,1.418
C3:C4,1.373
C4:N5,1.364
N5:C6,1.377
C6:C7,1.393
C7:C8,1.381
C8-C9,1.499
C9-F10,1.337
C9-F11,1.339
C9-F12,1.340
C8:C13,1.409
C13:C14,1.379
C14:C15,1.400
C15:C3,1.436
C15:C6,1.406

angle,value (degrees)
N1-C2-C3,178.5
C2-C3-C4,126.3
C2-C3-C15,126.5
C4-C3-C15,107.2
C3-C4-N5,109.1
C4-N5-C6,109.6
N5-C6-C7,130.0
N5-C6-C15,107.6
C7-C6-C15,122.4
C6-C7-C8,116.6
C7-C8-C9,120.1
C7-C8-C13,122.0
C9-C8-C13,117.8
C8-C9-F10,112.4

**N#Cc1c[nH]c2cc(C(N)=O)ccc12**

bond,length (Å)
N1#C2,1.159
C2-C3,1.418
C3:C4,1.374
C4:N5,1.364
N5:C6,1.378
C6:C7,1.390
C7:C8,1.386
C8-C9,1.496
C9-N10,1.365
C9=O11,1.217
C8:C12,1.411
C12:C13,1.381
C13:C14,1.399
C14:C3,1.436
C14:C6,1.408

angle,value (degrees)
N1-C2-C3,178.1
C2-C3-C4,126.4
C2-C3-C14,126.4
C4-C3-C14,107.2
C3-C4-N5,109.2
C4-N5-C6,109.6
N5-C6-C7,130.1
N5-C6-C14,107.5
C7-C6-C14,122.4
C6-C7-C8,117.3
C7-C8-C9,116.4
C7-C8-C12,120.9
C9-C8-C12,122.7
C8-C9-N10,116.2

**N#Cc1c[nH]c2cc(C3CC3)ccc12**

bond,length (Å)
N1#C2,1.159
C2-C3,1.418
C3:C4,1.373
C4:N5,1.366
N5:C6,1.379
C6:C7,1.395
C7:C8,1.386
C8-C9,1.484
C9-C10,1.508
C10-C11,1.497
C8:C12,1.414
C12:C13,1.380
C13:C14,1.400
C14:C3,1.438
C14:C6,1.404
C11-C9,1.508

angle,value (degrees)
N1-C2-C3,178.5
C2-C3-C4,126.1
C2-C3-C14,126.7
C4-C3-C14,107.2
C3-C4-N5,109.0
C4-N5-C6,109.7
N5-C6-C7,130.1
N5-C6-C14,107.5
C7-C6-C14,122.4
C6-C7-C8,118.1
C7-C8-C9,119.1
C7-C8-C12,119.6
C9-C8-C12,121.2
C8-C9-C10,120.8